Computed geometry (gas phase, Å, at the energy minimum)

18
C8H8OS
H -0.385 2.777 2.010
C -1.415 -0.748 -0.297
H -2.489 -0.867 -0.350
H -0.983 -2.714 -1.040
C 0.806 -1.620 -0.611
H 0.938 1.547 0.588
C 0.503 0.624 0.237
S -2.041 1.692 0.630
O 1.344 -3.787 -1.428
H -1.684 3.845 1.455
H 2.787 -2.482 -0.912
H 2.410 -0.296 -0.099
C 1.711 -2.710 -1.014
C 1.336 -0.419 -0.153
C -0.999 3.055 1.157
C -0.880 0.465 0.168
C -0.582 -1.777 -0.682
H -0.376 3.415 0.341

Structure: CSc1ccc(C=O)cc1

22
C9H10O2S
H -0.301 3.659 1.582
H -0.200 3.939 3.328
O -1.349 -2.723 -2.849
C 0.065 3.257 2.524
C -0.298 0.678 1.567
C -0.820 -0.621 1.568
O -0.210 -0.908 -3.506
S -0.743 1.704 2.924
C -0.513 -1.501 0.544
H 0.629 -3.100 -1.269
H -0.927 -2.501 0.558
C -0.418 -1.976 -2.707
H -1.465 -0.936 2.378
H -0.945 -0.891 -4.132
H 1.146 3.146 2.495
H 1.475 0.497 -1.315
H 1.604 -1.845 -2.060
C 0.532 1.071 0.519
C 0.322 -1.115 -0.505
H 0.953 2.064 0.489
C 0.631 -2.075 -1.629
C 0.833 0.177 -0.505

Structure: CSc1ccc(CC(=O)O)cc1

21
C8H11NS
H -2.293 2.371 -0.676
N -1.855 1.530 -2.513
C -1.592 -0.291 0.674
S 1.806 -1.849 2.093
H -2.516 2.131 -2.985
C -0.656 -1.006 1.404
C 1.104 -0.036 0.084
C 0.155 0.682 -0.638
H -1.881 0.634 -2.982
C 0.706 -0.886 1.115
H -3.209 0.901 -0.965
H 4.134 -1.993 2.000
C -1.202 0.568 -0.354
C 3.414 -1.416 1.426
H 3.495 -1.691 0.377
C -2.230 1.370 -1.110
H -0.978 -1.668 2.197
H -2.643 -0.403 0.907
H 0.469 1.334 -1.441
H 3.625 -0.357 1.556
H 2.148 0.076 -0.167

Structure: CSc1ccc(CN)cc1